Reaction thermochemistry, calculated (isolated molecules, 298.15 K, from a machine-learned potential, ±0.7 kcal/mol):

reaction	ΔH (kcal/mol)
CC(=O)C1CCCCC1CN + water, O = CC(O)(O)C1CCCCC1CN	-4.2
CC(=O)C1CCCCC1CO + methane, C = CC(=O)C1CCCCC1C + methanol, CO	7.0
CC(=O)C1CCCCC1Cc1ccccc1 + chlorine, ClCl = CC(=O)C1CCCCC1(Cl)Cc1ccccc1 + hydrogen chloride, Cl	-30.4
CC(=O)C1CCCCC1O = CC(=O)C1C=CCCC1 + water, O	12.9
CC(=O)C1CCCCC1S + chlorine, ClCl = O=C(CCl)C1CCCCC1S + hydrogen chloride, Cl	-24.9
CC(=O)C1CCCCC1S(C)(=O)=O + methanol, CO = COC(C)(O)C1CCCCC1S(C)(=O)=O	-5.9
CC(=O)NC1CCCCC1C(C)=O + hydrogen cyanide, C#N = CC(=O)NC1CCCCC1C(C)(O)C#N	-15.2
CC(=O)NC1CCCCC1C1CC1 + methane, C = ethane, CC + O=CNC1CCCCC1C1CC1	9.2